# Deprotonation enthalpies, calculated (isolated molecules, 298.15 K, ±2 kJ/mol)

## COC(=O)C(O)C=O

ion formed,atom,deprotonation enthalpy (kJ/mol)
COC(=O)[C-](O)C=O,C,1407.9
COC(=O)C([O-])C=O,O,1497.6

## NS(=O)(=O)C(Cl)=CC1CCNC1NC(=O)c1cc[nH]n1

ion formed,atom,deprotonation enthalpy (kJ/mol)
[NH-]S(=O)(=O)C(Cl)=CC1CCNC1NC(=O)c1cc[nH]n1,N,1397.7
NS(=O)(=O)C(Cl)=CC1CCNC1NC(=O)c1cc[n-]n1,N,1398.2
NS(=O)(=O)C(Cl)=CC1CCNC1[N-]C(=O)c1cc[nH]n1,N,1424.0
NS(=O)(=O)C(Cl)=CC1CC[N-]C1NC(=O)c1cc[nH]n1,N,1539.3

## C=CCCC(O)C(O)[SiH3]

ion formed,atom,deprotonation enthalpy (kJ/mol)
C=CCCC([O-])C(O)[SiH3],O,1481.2
C=CCCC(O)C([O-])[SiH3],O,1482.3

## CC(=O)OC1CC(CO)OC1=O

ion formed,atom,deprotonation enthalpy (kJ/mol)
[CH2-]C(=O)OC1CC(CO)OC1=O,C,1480.6
CC(=O)OC1CC(C[O-])OC1=O,O,1499.0
CC(=O)O[C-]1CC(CO)OC1=O,C,1503.7

## CC=CC(=O)CN

ion formed,atom,deprotonation enthalpy (kJ/mol)
CC=CC(=O)[CH-]N,C,1509.3
CC=CC(=O)C[NH-],N,1598.8

## NC(CCO)C(=O)NCB(O)O

ion formed,atom,deprotonation enthalpy (kJ/mol)
NC(CCO)C(=O)[N-]CB(O)O,N,1429.8
NC(CCO)C(=O)NCB([O-])O,O,1491.8
N[C-](CCO)C(=O)NCB(O)O,C,1514.5

## C#CCC(=O)N(C)Cc1ccccc1

ion formed,atom,deprotonation enthalpy (kJ/mol)
C#C[CH-]C(=O)N(C)Cc1ccccc1,C,1484.8
[C-]#CCC(=O)N(C)Cc1ccccc1,C,1543.6

## COP(=O)(OC)OCC(=O)OCSC

ion formed,atom,deprotonation enthalpy (kJ/mol)
COP(=O)(OC)O[CH-]C(=O)OCSC,C,1484.9

## C=CCC(O)CC(F)(F)F

ion formed,atom,deprotonation enthalpy (kJ/mol)
C=CCC([O-])CC(F)(F)F,O,1518.3